Reaction thermochemistry (calculated, isolated molecules, 298.15 K, machine-learned potential, ±0.03 eV):

reaction: heat of reaction (eV)
- COC(=O)COC(=O)CC(N)=O + ClCl (chlorine) = COC(=O)C(Cl)OC(=O)CC(N)=O + Cl (hydrogen chloride): -1.007
- C#CCC1CCC(B(O)O)C1 + [H][H] (hydrogen) = C=CCC1CCC(B(O)O)C1: -1.711
- CCCNCc1ccccc1 + ClCl (chlorine) = CCCNCc1ccccc1Cl + Cl (hydrogen chloride): -1.305
- C#CC1CCCCC1OC + ClCl (chlorine) = C#CC1CCCC(Cl)C1OC + Cl (hydrogen chloride): -1.320
- N#Cc1ccc(C=NOC(=O)CC2CC2)cc1 + [H][H] (hydrogen) = CC(C)CC(=O)ON=Cc1ccc(C#N)cc1: -1.672
- CN(C)C(N)C(=O)NCC=O + CN (methylamine) = CN=CCNC(=O)C(N)N(C)C + O (water): -0.167
- CS(=O)(=O)CC(N)O + C (methane) = CC(N)O + CS(C)(=O)=O (dimethyl sulfone): 0.177
- NCc1cccc(C(=O)CC2CC2)c1 + [H][H] (hydrogen) = CCCCC(=O)c1cccc(CN)c1: -1.577
- NS(=O)(=O)C1CCCCC1S + ClCl (chlorine) = NS(=O)(=O)C1C(S)CCCC1Cl + Cl (hydrogen chloride): -1.219
- COC(=O)c1cc(Br)cc(CN)n1 + C (methane) = COC=O (methyl formate) + Cc1cc(Br)cc(CN)n1: 0.215
- C1Cc2nsnc2N1 + ClCl (chlorine) = ClC1Cc2nsnc2N1 + Cl (hydrogen chloride): -1.420
- OC1CCCC(O)O1 = OC1CCC=CO1 + O (water): 0.577